# Enthalpies of isomers (calculated, isolated molecules, 298.15 K)

## C7H10O4 (±0.5 kcal/mol)

isomer,enthalpy above the lowest of these (kcal/mol)
C#CCOCOCC(=O)OC,92.4
C=C(O)CO/C=C/C(=O)OC,59.7
COC(=O)[C@@H]1C[C@H]1OC(C)=O,38.7
C=C[C@@H](O)CC(=O)CC(=O)O,34.9
CC(=O)CCOC(=O)/C=C\O,30.1
CC(=O)CC(=O)COC(C)=O,26.0
O=C(O)[C@@H]1CCC[C@H]1C(=O)O,0.0
C=CCC(=O)OC(=O)COC,51.4
COCCC(=O)C(=O)CC=O,59.2
COCC(=O)/C=C\[C@@H](O)C=O,70.1
C=CCOC(=O)[C@@H](O)C(C)=O,45.4
COCOC(=O)/C=C/[C@@H]1CO1,78.2

## C10H12N4O (±0.2 kcal/mol)

isomer,enthalpy above the lowest of these (kcal/mol)
C#CN1CC[C@@H]2[C@H](NCN2C=O)[C@H]1C#N,5.0
C#CN1CC[C@@H]2[C@@H](NCN2C=O)[C@@H]1C#N,0.0
C#CN1CC[C@@H]2[C@@H](NCN2C=O)[C@H]1C#N,2.7
C#CN1CC[C@@H]2[C@H](NCN2C=O)[C@@H]1C#N,2.9

## C12H16N2O4S2 (±0.3 kcal/mol)

isomer,enthalpy above the lowest of these (kcal/mol)
CS(=O)(=O)[C@@H]1CCC[C@@H](SCCc2coc(C#N)n2)O1,0.5
CS(=O)(=O)[C@@H]1CCC[C@H](SCCc2coc(C#N)n2)O1,0.0

## C12H24Si (±0.2 kcal/mol)

isomer,enthalpy above the lowest of these (kcal/mol)
C[Si](C)(C)[C@@H]1CC[C@@H]2CCC[C@@H]2C1,0.7
C[Si](C)(C)[C@@H]1CC[C@H]2CCC[C@@H]2C1,0.0
C[Si](C)(C)[C@@H]1CC[C@H]2CCC[C@H]2C1,0.7
C[Si](C)(C)[C@@H]1CC[C@@H]2CCC[C@H]2C1,5.8

## C12H18O2 (±0.2 kcal/mol)

isomer,enthalpy above the lowest of these (kcal/mol)
COC(=O)/C=C/C=C/C=C\C(C)(C)C,4.1
COC(=O)/C=C/C=C\C=C\C(C)(C)C,1.4
COC(=O)/C=C/C=C/C=C/C(C)(C)C,0.0
COC(=O)/C=C/C=C\C=C/C(C)(C)C,6.0

## C17H22F3NO (±0.3 kcal/mol)

isomer,enthalpy above the lowest of these (kcal/mol)
FC(F)(F)[C@@H](Nc1ccccc1)[C@H]1CCC[C@@H]2COC[C@@H]2C1,0.3
FC(F)(F)[C@@H](Nc1ccccc1)[C@@H]1CCC[C@H]2COC[C@@H]2C1,1.0
FC(F)(F)[C@@H](Nc1ccccc1)[C@H]1CCC[C@@H]2COC[C@H]2C1,1.1
FC(F)(F)[C@@H](Nc1ccccc1)[C@@H]1CCC[C@@H]2COC[C@@H]2C1,0.0

## C12H10O2 (±0.6 kcal/mol)

isomer,enthalpy above the lowest of these (kcal/mol)
C=Cc1ccc2cc(C(C)=O)oc2c1,14.7
O=Cc1cc2ccc(C3CC3)cc2o1,29.7
O=Cc1ccc2cc(C3CC3)oc2c1,24.9
O=Cc1ccc(Cc2ccccc2)o1,16.3
c1coc(-c2ccc([C@@H]3CO3)cc2)c1,39.1
C=Cc1cc2ccc(C(C)=O)cc2o1,11.7
Oc1ccc(Oc2ccccc2)cc1,8.7
O=Cc1ccc2cccc(CO)c2c1,0.0
Cc1ccc(-c2ccc(C=O)o2)cc1,11.8
c1cc(-c2ccco2)cc([C@@H]2CO2)c1,39.0
CC(=O)c1cccc(-c2ccco2)c1,9.0
CC(=O)c1ccc(-c2ccco2)cc1,8.7

## C8H7FN2O2 (±0.6 kcal/mol)

isomer,enthalpy above the lowest of these (kcal/mol)
C=Cc1c(F)nc(O)c(N)c1C=O,26.2
CC(=O)c1cc(F)ncc1/C=N/O,58.3
Nc1cccc(F)c1/C=C/[N+](=O)[O-],89.4
O=C(Cc1ccncc1)O/N=C\F,61.6
O=[N+]([O-])/C=N/Cc1ccc(F)cc1,100.8
CC(=O)c1cc(F)nc(C(N)=O)c1,0.0